Distorted molecules: computed positions (Å) and forces (meV/Å, ±9); atoms in the order of the SMILES, hydrogens last

## C=CCC/C=C\C(=C)C

Energy above the relaxed shape: 728 meV

atom  x (Å)   y (Å)   z (Å)   Fx (meV/Å)  Fy (meV/Å)  Fz (meV/Å)
C1    -0.964  -1.305  -2.659  85          72          -644
C2    -1.291  -0.670  -1.545  -495        -3335       708
C3    -1.642  -1.518  -0.341  -1892       1556        1812
C4    -0.759  -1.130  0.879   -781        -1261       19
C5    -0.921  0.258   1.333   -1770       233         590
C6    -0.071  1.271   1.308   109         2822        290
C7    1.278   1.373   0.763   763         2841        -115
C8    1.908   2.619   0.751   -3260       -1806       1410
C9    1.978   0.249   0.145   2187        -1678       -559
H10   -0.652  -0.756  -3.509  178         478         -824
H11   -1.018  -2.378  -2.808  81          90          430
H12   -1.326  0.367   -1.444  170         1454        108
H13   -2.701  -1.280  0.037   1114        32          -729
H14   -1.724  -2.604  -0.451  706         240         -572
H15   0.243   -1.406  0.715   1256        -5          -519
H16   -1.033  -1.782  1.704   -379        -122        225
H17   -1.928  0.502   1.760   885         -341        -423
H18   -0.451  2.295   1.685   555         -1814       -473
H19   1.378   3.471   1.220   626         -501        -459
H20   2.887   2.692   0.412   1450        377         -638
H21   2.222   -0.555  0.885   -599        374         -605
H22   1.505   -0.186  -0.756  -175        100         682
H23   3.000   0.533   -0.213  -813        191         283

Bond to hydrogen, length, relaxed length, force on H away from its neighbour:
C1–H10 1.059 1.080 962
C1–H11 1.085 1.082 -152
C2–H12 1.042 1.085 1451
C3–H13 1.149 1.094 -1260
C3–H14 1.095 1.091 -234
C4–H15 1.052 1.086 1278
C4–H16 1.087 1.093 340
C5–H17 1.121 1.086 -1031
C6–H18 1.155 1.085 -1944
C8–H19 1.108 1.081 -879
C8–H20 1.039 1.081 1602
C9–H21 1.120 1.090 -799
C9–H22 1.107 1.090 -520
C9–H23 1.120 1.089 -784

## O=C(O)C/C=[O+]\[O-]

Energy above the relaxed shape: 508 meV

atom  x (Å)   y (Å)   z (Å)   Fx (meV/Å)  Fy (meV/Å)  Fz (meV/Å)
O1    -1.563  0.650   1.786   43          -91         115
C2    -0.586  0.285   1.199   -165        340         -380
O3    0.345   -0.497  1.716   404         -227        -33
C4    -0.325  0.722   -0.264  163         -101        235
C5    -0.186  -0.425  -1.171  -1797       274         -692
O6    0.853   -1.136  -1.230  -4371       -1562       -4039
O7    1.754   -0.853  -0.459  5944        1178        4490
H8    1.060   -0.651  1.039   -328        92          252
H9    0.626   1.263   -0.279  -15         82          6
H10   -1.152  1.350   -0.573  27          -13         -19
H11   -0.951  -0.746  -1.867  97          27          65

Bond to hydrogen, length, relaxed length, force on H away from its neighbour:
O3–H8 0.997 0.997 -421
C4–H9 1.094 1.094 27
C4–H10 1.083 1.083 -23
C5–H11 1.083 1.083 -118